A relaxed molecule, calculated positions (Å). Atoms in the order of the SMILES, hydrogens last

**N#CCCC(=O)O/N=C/[C@H]1CO1**

Bonds of each atom but hydrogen, with their lengths:
N1: C2 1.156
C2: N1 1.156, C3 1.462
C3: C2 1.462, C4 1.524, H13 1.088, H14 1.088
C4: C3 1.524, C5 1.506, H15 1.088, H16 1.089
C5: C4 1.506, O6 1.196, O7 1.368
O6: C5 1.196
O7: C5 1.368, N8 1.412
N8: O7 1.412, C9 1.273
C9: N8 1.273, C10 1.470, H17 1.087
C10: C9 1.470, C11 1.465, O12 1.431, H18 1.082
C11: C10 1.465, O12 1.424, H19 1.083, H20 1.082
O12: C10 1.431, C11 1.424

N8=C9 E: O7 and C10 on opposite sides

20
N#CCCC(=O)O/N=C/[C@H]1CO1
N 4.596 -0.152 -2.043
C 4.079 -0.297 -1.019
C 3.393 -0.474 0.260
C 1.897 -0.222 0.110
C 1.216 -0.420 1.438
O 1.773 -0.734 2.449
O -0.137 -0.229 1.498
N -0.712 0.135 0.261
C -1.964 0.306 0.418
C -2.772 0.676 -0.753
C -4.181 0.279 -0.813
O -3.816 1.614 -0.476
H 3.824 0.208 0.990
H 3.577 -1.483 0.624
H 1.453 -0.892 -0.624
H 1.698 0.787 -0.249
H -2.445 0.196 1.386
H -2.227 0.845 -1.672
H -4.605 -0.298 0.000
H -4.644 0.159 -1.783